Calculated electron affinities of radicals (gas phase, 298.15 K, machine-learned potential, ±2 kJ/mol)

radical                      anion                         electron affinity (kJ/mol)
NC(=O)[C]1CCN(C2CC2)C1       NC(=O)[C-]1CCN(C2CC2)C1       132.2
NC(=O)[C]1CCN(Cc2ccccc2)C1   NC(=O)[C-]1CCN(Cc2ccccc2)C1   138.1
NC(=O)[C]1CCN(CO)C1          NC(=O)[C-]1CCN(CO)C1          145.2
[NH]C(=O)C1CCN(C2CC2)C1      [NH-]C(=O)C1CCN(C2CC2)C1      282.6
[NH]C(=O)C1CCN(Cc2ccccc2)C1  [NH-]C(=O)C1CCN(Cc2ccccc2)C1  289.1
NC(=O)C1CCN(C[O])C1          NC(=O)C1CCN(C[O-])C1          290.0
[NH]C(=O)C1CCN(CO)C1         [NH-]C(=O)C1CCN(CO)C1         294.9